**Computed heats of reaction (isolated molecules, 298.15 K, ±0.6 kcal/mol)**

| reaction | type | heat of reaction (kcal/mol) | Gibbs energy of reaction (kcal/mol) |
| --- | --- | --- | --- |
| C=CCN=CC + Cl (hydrogen chloride) -> CC=NCC(C)Cl | addition of hydrogen chloride to the C=C bond | -19.0 | -8.1 |
| N#CCC(O)CO + ClCl (chlorine) -> N#CCC(O)C(O)Cl + Cl (hydrogen chloride) | chlorination of a saturated carbon | -33.3 | -32.5 |
| CSC(C)CC#N + OO (hydrogen peroxide) -> CC(CC#N)S(C)=O + O (water) | oxidation of the sulfur atom with hydrogen peroxide | -51.8 | -50.3 |
| CC(=O)CC(C)N=O + C#N (hydrogen cyanide) -> CC(CC(C)(O)C#N)N=O | addition of hydrogen cyanide to the carbonyl group | -8.9 | 2.8 |
| COC=CCC#N + [H][H] (hydrogen) -> COCCCC#N | hydrogenation of the C=C bond | -27.7 | -19.3 |
| Oc1ccoc1Cl + ClCl (chlorine) -> Oc1c(Cl)coc1Cl + Cl (hydrogen chloride) | chlorination of the aromatic ring | -24.9 | -24.6 |